**Enthalpies of isomers (computed, gas phase, 298.15 K)**

C11H13N (±0.02 eV):

isomer: relative enthalpy (eV)
c1cc2c(cn1)[C@H]1CCC[C@H]1C2: 0.000
CC(C)(CC#N)c1ccccc1: 0.154
C=CC/C=C/c1cccc(N)c1: 1.079
C#CCCCc1ccc(N)cc1: 1.646
C#Cc1ccc(C(C)(C)C)cn1: 1.807
NCC#CCCc1ccccc1: 1.867
c1cc(C2CC2)c(C2CC2)cn1: 1.948
C=CC[N@]1C[C@H]1c1ccccc1: 1.992

C8H14F2 (±0.009 eV):

CC(C)(C)/C=C/CC(F)F: 0.000
CC(C)(C)/C=C\CC(F)F: 0.189

C11H16O2 (±0.01 eV):

C=C(C)[C@H]1C=CCC[C@@H]1C(=O)OC: 0.000
C=C(C)[C@H]1C=CCC[C@H]1C(=O)OC: 0.049

C13H16O2 (±0.03 eV):

C=C(C)[C@H](CC=O)COc1ccccc1: 0.000
Cc1ccc(C[C@H](CC=O)[C@@H]2CO2)cc1: 0.135
C#CCCOCOCc1ccc(C)cc1: 1.232
CC#CCOCOCCc1ccccc1: 1.252

C15H16N4O3 (±0.014 eV):

O=C(Nc1ccccc1)N[C@H]1NCO[C@@H]1Oc1cccnc1: 0.000
O=C(Nc1ccccc1)N[C@H]1NCO[C@H]1Oc1cccnc1: 0.031

C8H8F2O2 (±0.01 eV):

CC#CC(=O)/C=C/[C@H](O)C(F)F: 0.000
CC#CC(=O)/C=C\[C@H](O)C(F)F: 0.055